Acidities, computed (isolated molecules, 298.15 K, machine-learned potential, ±0.5 kcal/mol)

**C=C(C)C(=O)C(=O)CCl**

ion formed: atom, deprotonation enthalpy (kcal/mol)
- C=C(C)C(=O)C(=O)[CH-]Cl: C, 344.4

**Sc1ccnc(C2CC2)n1**

- [S-]c1ccnc(C2CC2)n1: S, 331.8

**COc1ccc(CC(=O)CBr)cc1**

- COc1ccc([CH-]C(=O)CBr)cc1: C, 343.8
- COc1ccc(CC(=O)[CH-]Br)cc1: C, 354.3

**CC(C)N1CCC(C#N)CC1**

- CC(C)N1CC[C-](C#N)CC1: C, 375.2

**CC(F)CC(N)=O**

- CC(F)CC([NH-])=O: N, 355.1
- CC(F)[CH-]C(N)=O: C, 365.3

**C#CCN(C)C(=O)CS(C)(=O)=O**

- C#CCN(C)C(=O)[CH-]S(C)(=O)=O: C, 344.5
- C#CCN(C)C(=O)CS([CH2-])(=O)=O: C, 360.5
- [C-]#CCN(C)C(=O)CS(C)(=O)=O: C, 362.4